Bonds broken and formed, computed (isolated molecules, 298.15 K, bond dissociation enthalpies in kcal/mol, machine-learned potential, ±0.6 kcal/mol)

C=CCC(CN)CCS(C)(=O)=O + BrBr → CS(=O)(=O)CCC(Br)CN + C=CCBr
Broken: C-C in C=CCC(CN)CCS(C)(=O)=O 71.9, Br-Br in BrBr 46.0
Formed: C-Br in CS(=O)(=O)CCC(Br)CN 70.7, C-Br in C=CCBr 56.1
ΔH = 117.9 - 126.8 = -8.9 kcal/mol

FC(F)(F)c1ccc(Cl)o1 + ClCl → FC(F)(F)c1oc(Cl)cc1Cl + Cl
Broken: C-H in FC(F)(F)c1ccc(Cl)o1 121.2, Cl-Cl in ClCl 57.8
Formed: C-Cl in FC(F)(F)c1oc(Cl)cc1Cl 98.8, H-Cl in Cl 103.0
ΔH = 179.0 - 201.8 = -22.8 kcal/mol

OC(CC1CO1)OC(F)(F)F + CCl → CC(O)OC(F)(F)F + ClCC1CO1
Broken: C-C in OC(CC1CO1)OC(F)(F)F 90.7, C-Cl in CCl 83.6
Formed: C-C in CC(O)OC(F)(F)F 93.0, C-Cl in ClCC1CO1 81.5
ΔH = 174.3 - 174.5 = -0.2 kcal/mol